Electron affinities of radicals, calculated (isolated molecules, 298.15 K, from a machine-learned potential, ±2 kJ/mol)

radical	anion	electron affinity (kJ/mol)
CC(C)c1ccc([NH])s1	CC(C)c1ccc([NH-])s1	134.4
CC(C)c1ccc([O])s1	CC(C)c1ccc([O-])s1	187.4
[CH2]C(=O)Nc1cccs1	[CH2-]C(=O)Nc1cccs1	195.3
[CH2]C(=O)c1ccc(O)s1	[CH2-]C(=O)c1ccc(O)s1	205.1
[CH2]C(=O)Oc1cccs1	[CH2-]C(=O)Oc1cccs1	220.6
[CH2]C(=O)c1ccc(S)s1	[CH2-]C(=O)c1ccc(S)s1	224.4
CC(=O)[N]c1cccs1	CC(=O)[N-]c1cccs1	243.3
CC(=O)c1ccc([O])s1	CC(=O)c1ccc([O-])s1	261.4
CC(=O)c1ccc([S])s1	CC(=O)c1ccc([S-])s1	271.5